## Electron affinities of radicals, calculated (gas phase, 298.15 K, machine-learned potential, ±2 kJ/mol)

radical,anion,electron affinity (kJ/mol)
COP(C)(=O)OCCC([O])=O,COP(C)(=O)OCCC(=O)[O-],366
[CH2]S(=O)(=O)CC(=O)OC(=O)CF,[CH2-]S(=O)(=O)CC(=O)OC(=O)CF,296
CS(=O)(=O)[CH]C(=O)OC(=O)CF,CS(=O)(=O)[CH-]C(=O)OC(=O)CF,371
CS(=O)(=O)CC(=O)OC(=O)[CH]F,CS(=O)(=O)CC(=O)OC(=O)[CH-]F,277
C=CCOC(=O)[C](N)Cl,C=CCOC(=O)[C-](N)Cl,136
CC[CH]C(=O)OCC(=O)OC,CC[CH-]C(=O)OCC(=O)OC,176
CCCC(=O)O[CH]C(=O)OC,CCCC(=O)O[CH-]C(=O)OC,169
[C]#CCCON=O,[C-]#CCCON=O,313
COC(=O)[C]1CCCC(CO)O1,COC(=O)[C-]1CCCC(CO)O1,147
COC(=O)C1CCCC(C[O])O1,COC(=O)C1CCCC(C[O-])O1,211
CCC=CC(=O)[CH]C=O,CCC=CC(=O)[CH-]C=O,283